**Bonds broken and formed (calculated, gas phase, 298.15 K, bond dissociation enthalpies in kcal/mol, ±0.5 kcal/mol)**

CC(C)(C)C1OC1C1CC1 + Cl (hydrogen chloride) -> CCl (chloromethane) + CC(C)C1OC1C1CC1: ΔH 9.5 kcal/mol
  broken: C-C in CC(C)(C)C1OC1C1CC1 85.0, Cl-H in Cl (hydrogen chloride) 103.0
  formed: C-Cl in CCl (chloromethane) 83.6, C-H in CC(C)C1OC1C1CC1 94.9

CN(C)C1OC1S(C)(=O)=O + O (water) -> CS(=O)(=O)C1OC1O + CNC (dimethylamine): ΔH 7.1 kcal/mol
  broken: C-N in CN(C)C1OC1S(C)(=O)=O 91.5, O-H in O (water) 118.6
  formed: C-O in CS(=O)(=O)C1OC1O 109.2, N-H in CNC (dimethylamine) 93.8

COC(=O)C1OC1c1ccc(C#N)cc1 + Cl (hydrogen chloride) -> N#Cc1ccc(Cl)cc1 + COC(=O)C1CO1 (methoxycarbonyloxirane): ΔH 12.6 kcal/mol
  broken: C-C in COC(=O)C1OC1c1ccc(C#N)cc1 110.5, Cl-H in Cl (hydrogen chloride) 103.0
  formed: C-Cl in N#Cc1ccc(Cl)cc1 96.6, C-H in COC(=O)C1CO1 (methoxycarbonyloxirane) 104.3